**Geometry and vibrations (computed, isolated molecules, Å, at the energy minimum)**

NC/C=C\C(=O)OC[C@@H]1CO1, C7H11NO3

22
NC/C=C\C(=O)OC[C@@H]1CO1
H -0.5716 0.1201 2.3159
C 0.2212 0.8124 2.0374
C -0.6724 1.0477 -1.4905
H -2.2342 -1.6378 -1.3794
O -0.0326 1.3229 0.7203
C 2.3407 0.2119 3.3376
C -0.4526 0.4139 -0.1786
C 1.5532 0.1385 2.1094
C -0.8443 0.3576 -2.6257
O 2.6811 1.0096 2.2036
N -2.1054 -1.7879 -2.3719
H 1.9534 0.7666 4.1835
H -0.6733 2.1279 -1.4959
H 1.6943 -0.7078 1.4490
C -0.8578 -1.1434 -2.7772
H -1.0049 0.9394 -3.5269
H 3.0373 -0.5827 3.5685
O -0.6257 -0.7540 0.0905
H 0.2131 1.6853 2.6841
H -2.8924 -1.3670 -2.8485
H -0.6690 -1.3917 -3.8205
H -0.0582 -1.5814 -2.1845

Vibrational wavenumbers, cm⁻¹: 30, 56, 67, 85, 116, 183, 220, 265, 306, 320, 354, 415, 448, 476, 598, 717, 742, 800, 836, 865, 869, 896, 938, 948, 998, 1010, 1016, 1052, 1106, 1110, 1163, 1166, 1182, 1191, 1234, 1267, 1285, 1322, 1372, 1378, 1399, 1442, 1468, 1478, 1498, 1536, 1653, 1686, 1761, 3069, 3080, 3113, 3120, 3146, 3152, 3168, 3206, 3210, 3498, 3588
Zero-point energy: 477 kJ/mol
Entropy at 298.15 K (vibrations below 60 cm^-1 counted as 60): 447.6 J/(mol K)
Rotational constants (GHz): 2.838, 0.473, 0.453

NC/C=C/C(=O)OCO, C5H9NO3

18
NC/C=C/C(=O)OCO
O 0.9726 -1.4063 1.0954
H 1.1815 0.5666 -0.3791
C -0.8535 1.0907 -0.6799
H 1.2087 2.8952 -1.1211
H 0.1468 -2.1744 2.8065
H 1.1245 1.9260 -2.4249
C -0.6902 2.2892 -1.5653
C 0.1408 0.3539 -0.1825
H -0.7744 -3.3239 1.1574
H -1.8686 0.8024 -0.4266
O -1.2604 -1.1935 0.9858
C 0.7403 -2.5292 1.9649
C -0.1543 -0.8050 0.6789
H -1.1733 3.1399 -1.0792
O 0.1397 -3.5842 1.3102
H -1.2648 2.1157 -2.4780
N 0.6559 2.6792 -1.9397
H 1.7287 -2.8423 2.2773

Vibrational wavenumbers, cm⁻¹: 60, 66, 112, 164, 184, 224, 247, 311, 330, 390, 535, 573, 593, 690, 767, 833, 858, 928, 936, 940, 1018, 1024, 1077, 1134, 1154, 1186, 1204, 1308, 1314, 1334, 1390, 1395, 1423, 1462, 1474, 1521, 1668, 1710, 1761, 3036, 3069, 3074, 3158, 3178, 3207, 3508, 3595, 3797
Zero-point energy: 388 kJ/mol
Entropy at 298.15 K (vibrations below 60 cm^-1 counted as 60): 407.9 J/(mol K)
Rotational constants (GHz): 5.126, 0.646, 0.600

NC/C=C\C(=O)OCO, C5H9NO3

18
NC/C=C\C(=O)OCO
H 1.2282 1.7773 0.8571
C 0.4546 0.4963 -0.7186
H 0.5638 0.4219 2.7151
H -1.2102 -1.1605 0.9015
H 1.1807 0.2713 -3.1508
H -1.0157 0.2484 -2.9087
H 1.0459 2.0349 -3.4644
H -1.2695 -2.5028 2.9992
H 0.2590 -1.9954 1.3236
C -0.4258 -1.2147 1.6590
C 0.3185 0.0845 1.7144
C 0.6278 1.1856 -2.9385
O -0.0151 -0.5506 -1.1165
O 0.8145 1.4927 -1.5464
N -0.8969 -1.5634 2.9996
H -1.6591 -0.9548 3.2687
C 0.7045 0.8489 0.6856
O -0.7052 1.0805 -3.2800

Vibrational wavenumbers, cm⁻¹: 26, 73, 104, 129, 177, 227, 279, 334, 355, 376, 500, 560, 644, 665, 756, 833, 860, 890, 943, 998, 1018, 1059, 1077, 1104, 1133, 1176, 1221, 1250, 1312, 1324, 1391, 1420, 1447, 1468, 1484, 1521, 1666, 1692, 1749, 3035, 3073, 3074, 3162, 3177, 3212, 3507, 3593, 3798
Zero-point energy: 388 kJ/mol
Entropy at 298.15 K (vibrations below 60 cm^-1 counted as 60): 408.1 J/(mol K)
Rotational constants (GHz): 4.608, 0.715, 0.649